**Computed reaction energies (isolated molecules, 298.15 K, ±0.5 to 1.2 kcal/mol)**

reaction                                                                                                                         ΔH (kcal/mol)
C#Cc1csc(CC(OCCl)C(c2cccnc2)[Si](C)(C)C)c1 + hydrogen chloride, Cl -> C#Cc1csc(CC(OC)C(c2cccnc2)[Si](C)(C)C)c1 + chlorine, ClCl  31.2
C#Cc1n[nH]cc1CC12CCC(Cl)CCOC1CSC2 + hydrogen chloride, Cl -> C#Cc1n[nH]cc1CC12CCCCCOC1CSC2 + chlorine, ClCl                      31.9
C=Cc1n[nH]nc1CC([Si](C)(CSC)c1nscc1N)S(N)(=O)=O -> C#Cc1n[nH]nc1CC([Si](C)(CSC)c1nscc1N)S(N)(=O)=O + hydrogen, [H][H]            40.7
C=Cc1n[nH]nc1OC -> C#Cc1n[nH]nc1OC + hydrogen, [H][H]                                                                            44.5
C=Cc1nc(Br)n[nH]1 -> C#Cc1nc(Br)n[nH]1 + hydrogen, [H][H]                                                                        45.6
C#Cc1nc(C)ncc1C(O)(C#N)[Si](C)(C)CC#N -> C#Cc1nc(C)ncc1C(=O)[Si](C)(C)CC#N + hydrogen cyanide, C#N                               13.6
acetylene, C#C + Cc1nc(CC(S)(C#N)Cc2ccnnc2O)ns1 -> C#Cc1nc(CC(S)(C#N)Cc2ccnnc2O)ns1 + methane, C                                 -1.9
C#Cc1nc(NC(C)CC2CC([N+](=O)[O-])OCO2)cs1 + ethane, CC -> C#Cc1nc(NC(C)(C)CC2CC([N+](=O)[O-])OCO2)cs1 + methane, C                -3.9
C=Cc1nc(O)n[nH]1 -> C#Cc1nc(O)n[nH]1 + hydrogen, [H][H]                                                                          45.2
acetylene, C#C + CC(=O)Nc1cc(Cl)c(C)nc1SC(N)S -> C#Cc1nc(SC(N)S)c(NC(C)=O)cc1Cl + methane, C                                     -4.9
acetylene, C#C + Cc1nc([N+](=O)[O-])nn1C(F)F -> C#Cc1nc([N+](=O)[O-])nn1C(F)F + methane, C                                       0.6